**Electron affinities of radicals, calculated (isolated molecules, 298.15 K, from a machine-learned potential, ±1.9 kJ/mol)**

radical: anion; electron affinity (kJ/mol)
[NH]CCC(N)=C=O: [NH-]CCC(N)=C=O; 133.5
[NH]C(=C=O)CCN: [NH-]C(=C=O)CCN; 115.0
[O]CNc1csnn1: [O-]CNc1csnn1; 262.2
OC[N]c1csnn1: OC[N-]c1csnn1; 220.8